**Deprotonation enthalpies, calculated (isolated molecules, 298.15 K, from a machine-learned potential, ±0.5 kcal/mol)**

O=C(O)CCCCCC1CC1

{"ion_formed": "O=C([O-])CCCCCC1CC1", "atom": "O", "deprotonation_enthalpy_kcal_per_mol": 342.8}
{"ion_formed": "O=C(O)[CH-]CCCCC1CC1", "atom": "C", "deprotonation_enthalpy_kcal_per_mol": 366.7}

O=C(O)CCCCCF

{"ion_formed": "O=C([O-])CCCCCF", "atom": "O", "deprotonation_enthalpy_kcal_per_mol": 341.4}
{"ion_formed": "O=C(O)[CH-]CCCCF", "atom": "C", "deprotonation_enthalpy_kcal_per_mol": 364.1}

O=CCCCCCC=O

{"ion_formed": "O=C[CH-]CCCCC=O", "atom": "C", "deprotonation_enthalpy_kcal_per_mol": 356.2}